# Calculated conformers of C=CO[C@H](/C=C\c1cccs1)[C@@H]1CO1 (gas phase, atoms numbered as in the SMILES, hydrogens last, machine-learned potential, ±0.004 eV)

conformer	shape	relative energy (eV)
1	C1-C2-O3-C4 0°; C2-O3-C4-C5 -77°; O3-C4-C5-C6 134°; C5-C6-C7-C8 40°; O3-C4-C12-C13 -91°	0.000
2	C1-C2-O3-C4 1°; C2-O3-C4-C5 -76°; O3-C4-C5-C6 139°; C5-C6-C7-C8 31°; O3-C4-C12-C13 154°	0.030
3	C1-C2-O3-C4 4°; C2-O3-C4-C5 -80°; O3-C4-C5-C6 141°; C5-C6-C7-C8 30°; O3-C4-C12-C13 16°	0.054
4	C1-C2-O3-C4 3°; C2-O3-C4-C5 -161°; O3-C4-C5-C6 92°; C5-C6-C7-C8 -30°; O3-C4-C12-C13 -113°	0.129
5	C1-C2-O3-C4 -7°; C2-O3-C4-C5 -150°; O3-C4-C5-C6 97°; C5-C6-C7-C8 -32°; O3-C4-C12-C13 29°	0.135